## Computed proton affinities (gas phase, 298.15 K, ±0.5 kcal/mol)

### O=Cc1cccnc1F

ion formed	atom	proton affinity (kcal/mol)
O=Cc1ccc[nH+]c1F	N	204.8
[OH+]=Cc1cccnc1F	O	192.6

### C=CN1CC(S)CC1=O

ion formed	atom	proton affinity (kcal/mol)
C=CN1CC(S)CC1=[OH+]	O	210.7
C=CN1CC([SH2+])CC1=O	S	184.3

### FC1CCCCCN1

ion formed	atom	proton affinity (kcal/mol)
FC1CCCCC[NH2+]1	N	216.4

### Cc1cc(Cl)no1

ion formed	atom	proton affinity (kcal/mol)
Cc1cc(Cl)[nH+]o1	N	203.9

### C=CC=C(F)C(=O)Br

ion formed	atom	proton affinity (kcal/mol)
C=CC=C(F)C(=[OH+])Br	O	187.6

### NC(Cl)C(=O)OCS

ion formed	atom	proton affinity (kcal/mol)
[NH3+]C(Cl)C(=O)OCS	N	203.7
NC(Cl)C(=[OH+])OCS	O	196.4
NC(Cl)C(=O)OC[SH2+]	S	181.5